Conformers of CC(=O)n1cccn1, calculated (gas phase, atoms numbered as in the SMILES, hydrogens last, ±0.1 kcal/mol):

conformer,shape,ΔE (kcal/mol)
1,C1-C2-N4-C5 180°,0.00
2,C1-C2-N4-C5 0°,5.97

14
CC(=O)n1cccn1 conformer 1, 0.00 kcal/mol
C -1.12 -1.57 1.25
C 0.01 -0.59 1.28
O 0.73 -0.38 2.23
N 0.21 0.14 0.09
C 1.16 1.09 -0.12
C 1.00 1.54 -1.40
C -0.10 0.79 -1.90
N -0.58 -0.05 -1.00
H -0.96 -2.30 0.46
H -2.05 -1.06 1.02
H -1.17 -2.06 2.21
H 1.86 1.35 0.66
H 1.57 2.29 -1.91
H -0.55 0.83 -2.88

14
CC(=O)n1cccn1 conformer 2, 5.97 kcal/mol
C 2.05 -0.20 -0.80
C 1.14 0.89 -0.30
O 1.44 2.05 -0.25
N -0.14 0.45 0.12
C -0.63 -0.83 0.12
C -1.90 -0.77 0.61
C -2.11 0.61 0.88
N -1.05 1.34 0.59
H 1.62 -0.70 -1.66
H 2.23 -0.94 -0.02
H 2.99 0.27 -1.08
H -0.04 -1.66 -0.22
H -2.59 -1.59 0.75
H -2.99 1.09 1.28